Computed positions (Å), relaxed positions (Å), forces (eV/Å, ±0.009) and work on the way back, half of force times distance (eV), distorted molecules. Atoms in the order of the SMILES, hydrogens last

C=CCOC(=O)COP(=O)(OC)OC

atom x y z x0 y0 z0 Fx Fy Fz work
C1 0.704 3.329 3.444 0.697 3.298 3.432 -3.572 -3.207 -3.194 0.081
C2 0.453 2.090 2.873 0.472 2.102 2.892 1.195 2.476 1.579 0.041
C3 1.436 0.959 2.998 1.440 0.973 3.010 -2.209 -0.380 1.943 0.005
O4 1.858 0.556 1.757 1.889 0.532 1.708 1.067 -0.419 -2.536 0.084
C5 1.023 -0.240 1.040 1.045 -0.270 1.053 3.514 0.574 -0.153 0.029
O6 0.038 -0.684 1.468 -0.013 -0.652 1.474 -3.124 -1.064 0.905 0.065
C7 1.668 -0.613 -0.289 1.634 -0.625 -0.295 -0.705 -1.620 1.116 0.018
O8 0.780 -1.520 -0.950 0.795 -1.520 -0.996 0.816 0.539 -0.002 0.006
P9 -0.311 -0.882 -1.882 -0.386 -0.937 -1.870 -3.957 -0.396 4.709 0.188
O10 -0.627 0.526 -1.634 -0.621 0.490 -1.680 0.657 -0.096 -0.352 0.012
O11 0.046 -1.399 -3.214 0.054 -1.397 -3.304 0.676 -0.448 -5.139 0.234
C12 -0.824 -1.000 -4.339 -0.792 -1.044 -4.407 4.691 -2.001 -1.974 0.186
O13 -1.590 -1.865 -1.633 -1.607 -1.880 -1.597 0.176 0.491 1.252 0.017
C14 -2.451 -1.663 -0.433 -2.466 -1.608 -0.474 2.170 3.944 -2.824 0.150
H15 1.547 3.387 3.992 1.614 3.507 3.969 2.560 0.971 1.781 0.124
H16 -0.047 4.098 3.263 -0.028 4.094 3.359 0.601 0.067 0.480 0.029
H17 -0.442 1.934 2.322 -0.445 1.898 2.355 -0.506 -0.241 -0.468 -0.003
H18 2.294 1.269 3.575 2.345 1.285 3.524 0.270 -0.028 0.024 0.006
H19 0.930 0.078 3.492 0.994 0.122 3.522 0.569 0.887 -0.219 0.034
H20 2.605 -1.163 -0.139 2.588 -1.123 -0.145 -0.262 0.431 0.085 0.011
H21 1.794 0.272 -0.826 1.795 0.298 -0.849 0.492 1.360 -1.049 0.030
H22 -0.236 -1.299 -5.296 -0.240 -1.288 -5.307 -0.832 0.525 1.737 -0.005
H23 -1.682 -1.542 -4.373 -1.712 -1.622 -4.365 -2.478 -1.414 0.528 0.096
H24 -0.944 0.014 -4.368 -1.016 0.020 -4.381 -0.471 2.539 0.287 0.023
H25 -1.956 -1.825 0.463 -1.929 -1.785 0.453 1.134 -0.331 1.448 0.001
H26 -3.269 -2.224 -0.545 -3.305 -2.288 -0.568 -2.795 -2.558 -0.552 0.139
H27 -2.793 -0.608 -0.535 -2.805 -0.576 -0.512 0.323 -0.601 0.586 -0.005

Sum of the work: 1.596 eV. Energy above the relaxed shape: 1.587 eV

NC[C@@H](O)[C@@H](O)Cl

atom x y z x0 y0 z0 Fx Fy Fz work
N1 -1.064 1.243 0.181 -1.064 1.243 0.181 0.214 -0.283 0.312 0.000
C2 -0.610 0.407 -0.940 -0.610 0.407 -0.940 0.053 -0.032 -0.160 0.000
C3 0.666 -0.328 -0.561 0.666 -0.328 -0.561 -0.141 0.243 0.214 0.000
O4 1.703 0.599 -0.270 1.703 0.599 -0.270 -0.043 0.033 -0.059 0.000
C5 0.514 -1.253 0.644 0.514 -1.253 0.644 1.655 -1.731 -0.551 0.000
O6 0.352 -0.696 1.847 0.218 -0.563 1.797 -4.269 4.686 -0.522 0.611
Cl7 -0.736 -2.516 0.265 -0.736 -2.516 0.265 -0.234 -0.029 -0.087 0.000
H8 -2.024 1.526 0.045 -2.024 1.526 0.045 -0.021 -0.039 0.069 0.000
H9 -0.511 2.089 0.221 -0.511 2.089 0.221 0.025 -0.005 0.032 0.000
H10 -1.387 -0.319 -1.165 -1.387 -0.319 -1.165 0.002 -0.006 0.012 0.000
H11 -0.409 0.987 -1.844 -0.409 0.987 -1.844 -0.033 0.018 0.024 0.000
H12 0.997 -0.922 -1.413 0.997 -0.922 -1.413 -0.029 -0.035 0.062 0.000
H13 1.679 0.761 0.678 1.679 0.761 0.678 0.036 -0.027 0.057 0.000
H14 1.427 -1.816 0.809 1.427 -1.816 0.809 0.171 -0.427 -0.843 0.000
H15 -0.458 0.103 1.550 -0.458 0.103 1.550 2.614 -2.368 1.439 0.000

Sum of the work: 0.611 eV. Energy above the relaxed shape: 0.730 eV

CS(=O)(=O)C(=O)C(=O)c1ccco1

atom x y z x0 y0 z0 Fx Fy Fz work
C1 -0.044 -3.211 1.508 -0.225 -3.107 1.579 -5.543 5.420 7.149 1.037
S2 0.245 -1.553 1.042 0.321 -1.497 1.123 8.164 2.219 2.629 0.479
O3 1.801 -1.563 0.742 1.690 -1.544 0.706 -5.402 0.210 0.188 0.298
O4 -0.117 -0.643 2.165 -0.104 -0.561 2.124 -0.299 -1.642 -2.240 -0.023
C5 -0.685 -1.118 -0.460 -0.691 -1.172 -0.385 -2.118 -3.257 2.518 0.189
O6 -1.701 -1.795 -0.457 -1.728 -1.751 -0.531 0.661 1.390 -1.315 0.070
C7 -0.057 -0.255 -1.458 -0.080 -0.246 -1.455 -0.063 1.199 -0.653 0.005
O8 0.268 -0.788 -2.484 0.213 -0.755 -2.513 0.363 -0.467 -1.027 -0.003
C9 0.064 1.128 -1.110 0.067 1.151 -1.113 0.266 0.117 -2.077 0.005
C10 -0.218 1.808 0.020 -0.226 1.848 0.028 -2.748 -7.288 4.165 -0.118
C11 0.035 3.013 -0.244 0.126 3.198 -0.241 3.183 13.236 -0.518 1.368
C12 0.608 3.308 -1.525 0.600 3.213 -1.515 -4.281 -7.885 4.116 0.412
O13 0.470 1.993 -2.077 0.574 1.981 -2.063 1.663 1.034 -0.784 0.075
H14 -1.266 -3.142 1.746 -1.295 -3.081 1.754 2.942 -0.419 -0.354 -0.057
H15 -0.006 -3.833 0.803 0.036 -3.805 0.789 1.273 -5.064 -5.408 -0.006
H16 0.426 -3.332 2.529 0.316 -3.339 2.495 -0.118 -0.012 -1.645 0.034
H17 -0.612 1.410 1.027 -0.613 1.436 0.944 0.807 0.501 -1.982 0.088
H18 -0.018 3.917 0.462 0.042 4.041 0.421 -0.141 -1.740 -0.799 -0.096
H19 1.081 4.053 -1.991 0.981 3.995 -2.146 1.389 2.449 -1.966 0.012

Sum of the work: 3.771 eV. Energy above the relaxed shape: 3.834 eV

O=C(O)CC(=O)C(=O)CO

atom x y z x0 y0 z0 Fx Fy Fz work
O1 -0.235 0.378 -1.966 -0.230 0.361 -1.968 -0.381 -0.425 0.353 0.002
C2 -0.839 -0.643 -1.710 -0.834 -0.649 -1.716 0.802 0.404 -0.976 0.004
O3 -1.149 -1.545 -2.643 -1.159 -1.569 -2.634 -0.289 -0.407 0.147 0.007
C4 -1.302 -1.035 -0.361 -1.327 -1.020 -0.344 -1.759 0.496 0.655 0.031
C5 -0.842 0.039 0.607 -0.867 0.026 0.640 -1.222 0.349 1.159 0.032
O6 -1.591 0.743 1.277 -1.613 0.742 1.262 0.747 -0.840 -1.009 0.000
C7 0.649 0.117 0.840 0.643 0.131 0.845 -1.903 3.165 0.855 0.030
O8 1.336 -0.793 0.608 1.357 -0.813 0.587 2.583 -3.575 -0.976 0.073
C9 1.186 1.387 1.408 1.184 1.419 1.393 -1.240 0.977 0.627 0.012
O10 2.546 1.375 1.588 2.567 1.347 1.582 1.298 -1.791 -0.370 0.040
H11 -0.816 -1.236 -3.489 -0.817 -1.251 -3.479 0.118 0.195 -0.147 -0.002
H12 -2.428 -1.071 -0.350 -2.414 -1.070 -0.342 1.067 0.162 -0.053 0.007
H13 -0.977 -2.027 -0.069 -0.925 -1.998 -0.080 0.363 -0.043 -0.077 0.009
H14 0.936 2.164 0.681 0.916 2.211 0.685 -0.361 0.185 0.088 0.008
H15 0.641 1.606 2.367 0.670 1.641 2.331 0.418 -0.104 -0.857 0.020
H16 2.850 0.495 1.230 2.850 0.491 1.239 -0.240 1.249 0.582 0.000

Sum of the work: 0.274 eV. Energy above the relaxed shape: 0.271 eV

CO/C=N\C(=O)C[C@@H]1CO1

atom x y z x0 y0 z0 Fx Fy Fz work
C1 -1.767 -1.371 -0.528 -1.750 -1.382 -0.574 -0.591 0.927 -0.725 0.007
O2 -1.473 -1.412 -1.970 -1.514 -1.435 -1.988 -1.404 -0.702 1.175 0.026
C3 -0.761 -0.474 -2.524 -0.728 -0.515 -2.543 1.210 -0.910 -1.416 0.052
N4 -0.090 0.460 -2.012 -0.128 0.479 -2.042 -0.938 1.402 0.128 0.029
C5 -0.277 1.066 -0.766 -0.225 1.040 -0.779 6.723 -2.950 -1.026 0.220
O6 -1.176 1.629 -0.323 -1.197 1.649 -0.388 -4.419 2.438 1.343 0.027
C7 1.131 0.967 0.025 1.060 0.978 0.025 -3.307 4.350 -0.059 0.141
C8 0.801 0.890 1.445 0.764 0.837 1.487 0.851 -2.508 1.352 0.079
C9 1.662 0.051 2.323 1.663 0.096 2.367 -4.262 3.351 3.403 0.148
O10 0.475 -0.484 1.836 0.441 -0.495 1.911 -0.712 -0.468 -0.292 0.004
H11 -0.808 -1.284 0.017 -0.811 -1.359 -0.025 -0.702 -0.360 -0.033 0.015
H12 -2.421 -0.469 -0.322 -2.348 -0.510 -0.322 0.848 -1.087 -0.149 0.053
H13 -2.349 -2.296 -0.374 -2.285 -2.295 -0.341 0.673 0.510 0.209 0.025
H14 -0.601 -0.764 -3.588 -0.603 -0.730 -3.598 -0.141 0.551 0.724 0.006
H15 1.640 1.950 -0.112 1.600 1.910 -0.159 -0.061 -0.784 -0.438 0.027
H16 1.634 0.168 -0.331 1.686 0.155 -0.319 1.919 -2.326 -0.930 0.059
H17 0.112 1.532 1.927 0.124 1.597 1.915 -0.307 0.995 -0.007 0.031
H18 1.670 0.281 3.426 1.689 0.327 3.422 -0.008 -0.308 -1.183 -0.005
H19 2.488 -0.309 1.965 2.561 -0.345 1.951 4.625 -2.118 -2.076 0.221

Sum of the work: 1.167 eV. Energy above the relaxed shape: 1.134 eV